Enthalpies of isomers (calculated, gas phase, 298.15 K)

C10H16N4O3 (±0.012 eV)

{"isomer": "NC(=O)[C@H]1N[C@@]23CCC[C@@H]2CN(C(N)=O)[C@H]3O1", "enthalpy_above_the_lowest_of_these_ev": 0.000}
{"isomer": "NC(=O)[C@H]1N[C@]23CCC[C@H]2CN(C(N)=O)[C@@H]3O1", "enthalpy_above_the_lowest_of_these_ev": 0.089}
{"isomer": "NC(=O)[C@H]1N[C@@]23CCC[C@H]2CN(C(N)=O)[C@H]3O1", "enthalpy_above_the_lowest_of_these_ev": 0.430}
{"isomer": "NC(=O)[C@H]1N[C@@]23CCC[C@H]2CN(C(N)=O)[C@@H]3O1", "enthalpy_above_the_lowest_of_these_ev": 3.020}

C4H6N4OS (±0.02 eV)

{"isomer": "CC(=O)N(C)c1nnns1", "enthalpy_above_the_lowest_of_these_ev": 0.000}
{"isomer": "CN(C)C(=O)c1nnsn1", "enthalpy_above_the_lowest_of_these_ev": 0.030}
{"isomer": "ON[C@]1(S)Cc2[nH]nnc21", "enthalpy_above_the_lowest_of_these_ev": 3.574}

C10H16O2 (±0.01 eV)

{"isomer": "CC(C)[C@H]1CCC(=O)[C@@H](C=O)C1", "enthalpy_above_the_lowest_of_these_ev": 0.000}
{"isomer": "CC(C)[C@H]1CCC(=O)[C@H](C=O)C1", "enthalpy_above_the_lowest_of_these_ev": 0.003}

C11H17N5O3Si (±0.013 eV)

{"isomer": "CO[C@H](CO)[Si@](CC#N)(CNC(C)=O)c1ccnnn1", "enthalpy_above_the_lowest_of_these_ev": 0.000}
{"isomer": "CO[C@H](CO)[Si@@](CC#N)(CNC(C)=O)c1ccnnn1", "enthalpy_above_the_lowest_of_these_ev": 0.165}

C9H10O (±0.02 eV)

{"isomer": "CC(=O)C1C=CC=CC=C1", "enthalpy_above_the_lowest_of_these_ev": 0.000}
{"isomer": "CC(=O)[C@@H]1[C@H]2C=CC=C[C@H]21", "enthalpy_above_the_lowest_of_these_ev": 0.018}
{"isomer": "OC[C@H]1C=CC2=CC=C[C@H]21", "enthalpy_above_the_lowest_of_these_ev": 0.412}
{"isomer": "CO[C@H]1C=CC2=CC=C[C@@H]21", "enthalpy_above_the_lowest_of_these_ev": 0.818}
{"isomer": "C1=CC=CC([C@H]2CO2)C=C1", "enthalpy_above_the_lowest_of_these_ev": 1.257}
{"isomer": "C1=C[C@H]2[C@@H](C=C1)[C@@H]2[C@H]1CO1", "enthalpy_above_the_lowest_of_these_ev": 1.437}

C8H11BrO2 (±0.02 eV)

{"isomer": "CC(=O)[C@H]1C[C@H](Br)CCC1=O", "enthalpy_above_the_lowest_of_these_ev": 0.000}
{"isomer": "CC(=O)[C@H]1CCC(=O)[C@H](Br)C1", "enthalpy_above_the_lowest_of_these_ev": 0.099}
{"isomer": "CC(=O)C[C@H]1CC[C@H](Br)C1=O", "enthalpy_above_the_lowest_of_these_ev": 0.158}
{"isomer": "OCC[C@H](Br)Cc1ccco1", "enthalpy_above_the_lowest_of_these_ev": 0.950}
{"isomer": "O=C(/C=C/C1CCC1)OCBr", "enthalpy_above_the_lowest_of_these_ev": 1.424}
{"isomer": "O=C(/C=C/Br)OCC1CCC1", "enthalpy_above_the_lowest_of_these_ev": 1.480}

C14H22N4OS (±0.04 eV)

{"isomer": "N[C@H](NC(=O)N[C@H]1CCNCCCS1)c1ccccc1", "enthalpy_above_the_lowest_of_these_ev": 0.000}
{"isomer": "O[C@]12CNCCCC[C@]1(CNc1ccccn1)NCS2", "enthalpy_above_the_lowest_of_these_ev": 0.722}
{"isomer": "C(C[C@H]1CNc2nnsc21)C[C@@]12COCC[C@@H]1CCN2", "enthalpy_above_the_lowest_of_these_ev": 2.020}
{"isomer": "O[C@H](c1c[nH]nn1)[C@H]1CS[C@H]2C[C@H]3CN[C@H]3CCC[C@H]12", "enthalpy_above_the_lowest_of_these_ev": 2.218}
{"isomer": "C#CN1C[C@H]2NCS[C@]3(CN)CC[C@@H]3[C@H]2[C@@H]1NC(C)=O", "enthalpy_above_the_lowest_of_these_ev": 2.814}

C8H13N (±0.008 eV)

{"isomer": "C1CC1[C@H]1N[C@@H]1C1CC1", "enthalpy_above_the_lowest_of_these_ev": 0.000}
{"isomer": "C1CC1[C@@H]1N[C@@H]1C1CC1", "enthalpy_above_the_lowest_of_these_ev": 0.038}